## Geometry and vibrations (computed, isolated molecules, Å, at the energy minimum)

### CC(C)[C@@H]1c2nonc2CC[C@@H]1S[C@H]1CC[C@@H](S(=O)(=O)CO)N1, C14H23N3O4S2

Harmonic vibrations (cm^-1): 17, 18, 32, 42, 54, 72, 90, 98, 134, 148, 166, 191, 213, 227, 234, 244, 250, 258, 272, 286, 290, 314, 332, 341, 345, 376, 395, 417, 429, 443, 459, 489, 510, 521, 538, 622, 625, 653, 662, 666, 691, 749, 781, 800, 806, 828, 830, 886, 894, 896, 924, 930, 938, 941, 942, 956, 968, 978, 980, 1011, 1035, 1048, 1060, 1071, 1092, 1102, 1139, 1140, 1165, 1169, 1176, 1185, 1191, 1219, 1227, 1228, 1251, 1264, 1281, 1288, 1298, 1309, 1313, 1323, 1336, 1350, 1351, 1355, 1364, 1368, 1377, 1391, 1405, 1411, 1412, 1428, 1440, 1442, 1476, 1485, 1490, 1491, 1502, 1503, 1505, 1514, 1520, 1524, 1619, 3010, 3026, 3031, 3035, 3038, 3049, 3053, 3056, 3066, 3078, 3089, 3096, 3103, 3105, 3108, 3110, 3124, 3129, 3135, 3148, 3152, 3587, 3798
Zero-point energy: 998.6 kJ/mol
Entropy at 298.15 K (vibrations below 60 cm^-1 counted as 60): 657.9 J/(mol K)
Rotational constants (GHz): 0.315, 0.177, 0.147

46
C14H23N3O4S2
H -2.8388 2.3801 0.8490
C 1.8208 1.4443 -1.9364
C 0.0402 0.6718 0.6937
C -3.2396 1.5096 1.3626
C -1.5676 1.7835 3.2067
H -0.8796 -2.1385 -1.5597
H -1.0621 2.6015 2.6908
N -0.1722 0.2975 -2.3708
C 0.8055 -1.2073 2.6188
H 2.0167 1.1972 -4.0838
H -2.3507 2.2210 3.8255
H 0.0048 2.4111 -2.5829
H -4.0562 1.8436 2.0033
H -3.6544 0.8383 0.6104
H -0.8533 1.2971 3.8715
H 1.9533 1.5826 1.0710
S -0.4504 2.0870 -0.3350
H 2.3210 2.4085 -1.9747
H 0.0391 -3.6709 -1.6012
C 0.8368 -0.3499 -3.1788
C 1.2222 0.9933 1.6218
C 2.0521 0.5884 -3.1808
C 1.8758 -0.2996 2.1216
H 0.4962 -0.6260 -4.1755
S 1.3194 -1.9144 -2.4060
C -0.2329 -2.7720 -2.1601
O -0.3096 -2.7607 3.5578
C -2.1878 0.8056 2.2158
C -0.5661 -1.0861 2.2644
O 1.8845 -1.6518 -1.1084
H 2.9980 0.0506 -3.1709
H -1.7356 -0.5106 0.6046
H -2.7171 0.0454 2.7962
H 0.8976 1.6020 2.4634
N 0.9495 -2.2298 3.4113
O -0.8502 -3.0220 -3.3883
H -1.0867 0.3249 -2.7940
H 2.3919 -0.7905 1.2940
H 2.6068 -0.1037 2.9042
H 2.1581 0.9035 -1.0547
H 0.3985 -0.0603 -0.0344
H -0.2528 -3.5675 -3.9102
C 0.3047 1.6013 -1.9096
O 2.0653 -2.6684 -3.3796
N -1.2343 -2.0426 2.8444
C -1.1606 -0.0168 1.3930

### CC(C)[C@@H]1c2nonc2CC[C@H]1S[C@@H]1CC[C@@H](S(=O)(=O)CO)N1, C14H23N3O4S2

Harmonic vibrations (cm^-1): 14, 22, 35, 38, 62, 74, 87, 94, 112, 130, 131, 167, 183, 217, 222, 231, 243, 259, 279, 298, 300, 308, 318, 349, 370, 385, 411, 422, 454, 456, 471, 496, 534, 540, 600, 604, 621, 627, 665, 677, 708, 748, 769, 798, 802, 832, 838, 880, 889, 898, 920, 930, 937, 940, 942, 959, 974, 977, 980, 1001, 1033, 1042, 1044, 1090, 1093, 1103, 1119, 1138, 1159, 1165, 1179, 1187, 1191, 1205, 1219, 1227, 1235, 1253, 1257, 1279, 1296, 1303, 1321, 1324, 1335, 1341, 1346, 1362, 1364, 1368, 1375, 1382, 1395, 1412, 1414, 1428, 1444, 1446, 1478, 1480, 1490, 1491, 1502, 1504, 1505, 1516, 1517, 1533, 1623, 3028, 3031, 3033, 3046, 3048, 3048, 3050, 3064, 3069, 3070, 3085, 3092, 3100, 3102, 3107, 3114, 3115, 3117, 3128, 3148, 3162, 3585, 3793
Zero-point energy: 998.2 kJ/mol
Entropy at 298.15 K (vibrations below 60 cm^-1 counted as 60): 665.6 J/(mol K)
Rotational constants (GHz): 0.441, 0.109, 0.097

46
C14H23N3O4S2
C 0.8780 1.3776 -0.0795
H -1.1213 -3.2814 -0.9765
N 0.3552 -1.6165 1.4549
H -0.5634 1.3792 1.5400
C -1.3806 -3.2453 1.2056
C 0.0555 -1.7431 0.0309
H 1.4861 0.5876 0.3635
H -1.5722 -4.2704 1.5151
H 0.2645 -3.8738 -0.0350
N -1.9643 3.9609 -1.3655
O -2.0374 4.7296 -0.2326
O 1.1612 -4.5140 2.3035
O 0.9497 -1.7257 4.9012
H -1.7611 1.3296 -2.2857
C 0.0193 0.7862 -1.2068
H 0.4111 -2.2466 5.5062
H -1.1079 0.8534 -4.5292
C 1.6133 -2.6181 4.0534
H 0.6845 0.2986 -1.9205
H 0.9652 -1.6370 -0.5600
H 0.2623 1.6864 -5.2661
C -1.2204 2.9392 -1.0482
O -0.4418 -4.2002 4.1882
C -0.5375 -2.4676 2.2220
C -0.1225 1.2754 -4.3334
H 2.1775 -2.0556 3.3163
C 1.1839 2.9888 -3.0450
H 0.7052 2.5921 1.7173
H -0.8608 3.1442 -3.6207
C -0.8194 3.0716 0.3072
C -0.5428 -3.1440 -0.0678
S 0.4339 -3.6471 3.1866
C -0.1867 2.3608 -3.2660
H 1.1579 3.7607 -2.2754
S -1.1277 -0.5077 -0.6231
H 0.5406 0.4600 -4.0401
H 2.2642 -3.3273 4.5708
H 1.9224 2.2379 -2.7585
H -2.3374 -2.7388 1.0833
H -1.1311 -1.9269 2.9570
N -1.3202 4.1692 0.7951
H 1.5762 2.0911 -0.5212
C -0.8388 1.8265 -1.9722
H 0.3342 -0.6630 1.7812
H 1.5329 3.4510 -3.9676
C 0.0606 2.0922 0.9973

### CC(C)[C@@H]1c2nonc2CC[C@H]1S[C@@H]1CC[C@H](S(=O)(=O)CO)N1, C14H23N3O4S2

Harmonic vibrations (cm^-1): 19, 23, 32, 54, 69, 80, 93, 98, 132, 154, 163, 179, 189, 211, 226, 230, 242, 252, 263, 265, 286, 320, 329, 333, 347, 386, 398, 419, 450, 462, 475, 493, 502, 529, 541, 544, 624, 640, 662, 671, 695, 768, 782, 805, 816, 838, 842, 883, 900, 903, 926, 930, 940, 940, 946, 966, 976, 984, 987, 1017, 1037, 1049, 1068, 1077, 1101, 1106, 1128, 1135, 1146, 1166, 1172, 1184, 1194, 1213, 1227, 1231, 1245, 1253, 1268, 1295, 1300, 1305, 1314, 1328, 1340, 1347, 1353, 1358, 1362, 1368, 1376, 1379, 1387, 1412, 1413, 1427, 1438, 1439, 1479, 1485, 1491, 1493, 1499, 1504, 1505, 1512, 1519, 1528, 1623, 2971, 3017, 3032, 3034, 3038, 3041, 3047, 3068, 3069, 3070, 3088, 3090, 3104, 3106, 3109, 3115, 3123, 3126, 3127, 3150, 3156, 3569, 3794
Zero-point energy: 998.0 kJ/mol
Entropy at 298.15 K (vibrations below 60 cm^-1 counted as 60): 659.6 J/(mol K)
Rotational constants (GHz): 0.376, 0.145, 0.126

46
C14H23N3O4S2
H 4.5913 -0.8334 -0.8004
C 3.0548 -1.2602 0.6684
H -1.0329 -2.2219 1.5671
H 2.1904 1.2029 0.5950
H 4.2078 0.5479 0.2298
O 2.4435 -1.1744 -3.6124
C 1.9937 -0.7295 -1.5753
O -2.6798 0.1987 -1.4827
C 4.3183 -0.5373 0.2126
H -0.4777 0.7736 -0.8107
C 1.3037 0.5854 0.4143
H -1.0776 -1.1823 0.1277
O -5.0691 0.3668 -0.7858
H 1.9824 2.3819 -1.6441
H -1.2706 -0.3318 3.0435
C 1.7293 0.4089 -2.3846
C 1.7929 -0.7956 -0.0896
C 3.2361 -2.7699 0.5645
C 1.1710 1.6805 -1.8527
H -2.5834 2.7743 -0.2782
S -3.6832 0.7042 -0.5861
C -1.0821 -0.0863 1.9899
H 0.5170 2.1418 -2.5905
C -2.9635 -1.2524 1.1576
H -2.1746 1.6727 2.1598
H 2.8726 -1.0148 1.7178
H -3.3561 -1.6571 2.0898
C -1.4361 -1.3037 1.1471
H 1.0080 -1.5280 0.1053
C -3.2578 0.2566 1.1122
O -4.5157 3.0328 0.2927
H 5.1491 -0.7915 0.8697
H -4.1288 0.5424 1.7006
H -3.7438 2.7675 -1.6405
H 4.1022 -3.0889 1.1443
S 0.6263 0.4871 2.1011
C -3.5825 2.4906 -0.5957
H 2.3606 -3.2952 0.9483
H -5.3873 2.7259 0.0214
H -3.4209 -1.7941 0.3324
N 2.0048 0.1260 -3.6237
N -2.0294 0.9214 1.5014
C 0.4113 1.3532 -0.5649
H 3.3876 -3.0729 -0.4709
H 0.0733 2.2702 -0.0844
N 2.4252 -1.6922 -2.3412

### CC(=O)OCNS(=O)(=O)CF, C4H8FNO4S

Harmonic vibrations (cm^-1): 30, 38, 53, 91, 98, 140, 178, 229, 280, 319, 353, 392, 448, 476, 526, 574, 594, 614, 701, 772, 860, 880, 968, 998, 1053, 1076, 1087, 1116, 1162, 1197, 1251, 1283, 1325, 1370, 1405, 1413, 1435, 1468, 1477, 1480, 1487, 1494, 1791, 3068, 3081, 3114, 3144, 3159, 3185, 3198, 3590
Zero-point energy: 367.9 kJ/mol
Entropy at 298.15 K (vibrations below 60 cm^-1 counted as 60): 460.4 J/(mol K)
Rotational constants (GHz): 2.027, 0.531, 0.503

19
C4H8FNO4S
C -0.8496 -1.7149 2.7246
O -1.4175 0.6034 1.7028
H 1.0354 0.8817 1.2622
O -2.1953 -1.4863 0.5653
O 1.1081 -0.3014 -2.1949
N 0.1773 -0.8005 0.4305
H -0.6049 -2.7242 2.4025
H 0.8279 2.7842 -2.7352
H -1.7429 -1.6980 3.3464
C 0.7361 0.8162 -1.9315
F 0.2050 -1.1699 3.4026
C 0.3025 1.8507 -2.9199
S -1.2108 -0.7381 1.2744
H 0.1563 -1.4171 -0.3688
C 1.0487 0.3309 0.3305
H 2.0460 -0.0251 0.0907
H -0.7616 2.0390 -2.7896
O 0.6439 1.2747 -0.6677
H 0.4955 1.4948 -3.9251

### N[C@@H]1COCN[C@@H]1NO, C4H11N3O2

Harmonic vibrations (cm^-1): 102, 155, 193, 240, 266, 315, 340, 353, 409, 431, 509, 569, 644, 736, 809, 869, 900, 914, 944, 962, 995, 1053, 1072, 1112, 1126, 1161, 1181, 1218, 1229, 1294, 1304, 1345, 1362, 1374, 1390, 1401, 1419, 1422, 1475, 1494, 1499, 1512, 1666, 2992, 3004, 3016, 3059, 3124, 3141, 3484, 3494, 3498, 3578, 3835
Zero-point energy: 460.5 kJ/mol
Entropy at 298.15 K (vibrations below 60 cm^-1 counted as 60): 376.4 J/(mol K)
Rotational constants (GHz): 2.797, 1.282, 1.062

20
C4H11N3O2
H -2.4803 -0.4695 -0.2214
H 0.0995 -1.7576 -0.5958
H 2.4548 1.5874 -1.6874
H 0.7181 1.6801 0.6513
H 0.7945 -0.1081 -2.5745
C -0.0028 0.2515 -0.7789
H -0.5740 0.6492 2.5658
C -0.8196 0.4734 1.5215
H 2.1682 -0.3905 0.4635
H -0.7507 0.9757 -1.1263
N 1.1404 0.2177 -1.6774
O 1.5244 1.5792 -1.9208
C -1.6945 -1.1601 0.1026
N 1.4933 -0.1820 1.1893
O -1.3264 -0.8522 1.4383
H -2.0808 -2.1744 0.1199
H -1.5929 1.1850 1.2092
H 1.1202 -1.0656 1.5129
C 0.4152 0.6311 0.6466
N -0.6064 -1.0703 -0.8386

### CC(=O)C/N=C\CCc1ccccc1, C12H15NO

Harmonic vibrations (cm^-1): 25, 51, 53, 63, 86, 144, 145, 179, 237, 296, 334, 354, 398, 409, 477, 493, 501, 557, 598, 617, 628, 710, 758, 763, 786, 857, 860, 876, 901, 928, 986, 988, 993, 1006, 1020, 1030, 1040, 1050, 1068, 1092, 1116, 1173, 1200, 1206, 1224, 1232, 1236, 1260, 1326, 1329, 1350, 1363, 1375, 1397, 1418, 1465, 1473, 1481, 1487, 1497, 1505, 1533, 1632, 1653, 1710, 1767, 3032, 3042, 3043, 3046, 3076, 3088, 3096, 3117, 3119, 3165, 3170, 3173, 3186, 3197, 3208
Zero-point energy: 643.1 kJ/mol
Entropy at 298.15 K (vibrations below 60 cm^-1 counted as 60): 489.5 J/(mol K)
Rotational constants (GHz): 0.921, 0.620, 0.487

29
C12H15NO
H -2.0242 -2.3514 -0.8594
H 1.0944 1.4277 2.4534
C 1.4358 0.8123 -0.8712
H -0.9987 1.9799 0.2958
H -0.4656 -1.6220 -0.5240
H -0.9314 -1.9101 -2.2134
H -2.8887 1.2558 -0.1628
N -2.2134 -0.2929 1.1682
H 1.9629 0.0196 -2.7895
H -0.9597 0.0300 2.6944
H 1.0572 1.7389 -1.2839
C -1.2970 -1.6303 -1.2305
C -1.8997 -0.2564 -1.2874
H -1.0810 2.5183 1.9712
C 1.3968 0.6027 0.5084
H -3.7321 -0.2919 -0.2345
C 2.4252 -1.3592 -1.2078
C -0.7165 1.7228 1.3150
C 1.8725 -0.6066 1.0134
H 1.8465 -0.7839 2.0812
O -1.7394 0.4917 -2.2271
C 1.9461 -0.1589 -1.7237
C -1.3368 0.4229 1.7490
H 2.7523 -2.5130 0.5732
H 2.8220 -2.1155 -1.8700
H 1.2288 2.6273 1.1796
C 2.3850 -1.5825 0.1634
C -2.7543 0.1764 -0.1028
C 0.8132 1.6484 1.4219